Calculated conformers (isolated molecules, atoms numbered as in the SMILES, hydrogens last, machine-learned potential, ±0.4 kJ/mol)

C[C@H](CCl)N=O:

| conformer | shape | ΔE (kJ/mol) |
| --- | --- | --- |
| 1 | C1-C2-C3-Cl4 177°; C1-C2-N5-O6 -107° | 0.0 |
| 2 | C1-C2-C3-Cl4 -58°; C1-C2-N5-O6 -4° | 0.5 |
| 3 | C1-C2-C3-Cl4 172°; C1-C2-N5-O6 104° | 2.3 |
| 4 | C1-C2-C3-Cl4 -51°; C1-C2-N5-O6 -91° | 6.2 |

C[C@H](CF)N=O:

| conformer | shape | ΔE (kJ/mol) |
| --- | --- | --- |
| 1 | C1-C2-C3-F4 177°; C1-C2-N5-O6 -111° | 0.0 |
| 2 | C1-C2-C3-F4 65°; C1-C2-N5-O6 117° | 4.2 |
| 3 | C1-C2-C3-F4 166°; C1-C2-N5-O6 -4° | 6.6 |

C[C@H](COc1ccccc1)N=O:

| conformer | shape | ΔE (kJ/mol) |
| --- | --- | --- |
| 1 | C1-C2-C3-O4 175°; C2-C3-O4-C5 180°; C3-O4-C5-C6 179°; C1-C2-N11-O12 -108° | 0.0 |
| 2 | C1-C2-C3-O4 -57°; C2-C3-O4-C5 180°; C3-O4-C5-C6 1°; C1-C2-N11-O12 -4° | 0.6 |
| 3 | C1-C2-C3-O4 67°; C2-C3-O4-C5 -179°; C3-O4-C5-C6 -1°; C1-C2-N11-O12 -4° | 2.7 |
| 4 | C1-C2-C3-O4 65°; C2-C3-O4-C5 -179°; C3-O4-C5-C6 -1°; C1-C2-N11-O12 118° | 2.9 |
| 5 | C1-C2-C3-O4 175°; C2-C3-O4-C5 -78°; C3-O4-C5-C6 -2°; C1-C2-N11-O12 -115° | 4.5 |

C[C@H](CP(C)C)N=O:

| conformer | shape | ΔE (kJ/mol) |
| --- | --- | --- |
| 1 | C1-C2-C3-P4 70°; C2-C3-P4-C5 178°; C1-C2-N7-O8 -122° | 0.0 |
| 2 | C1-C2-C3-P4 68°; C2-C3-P4-C5 176°; C1-C2-N7-O8 117° | 1.4 |
| 3 | C1-C2-C3-P4 172°; C2-C3-P4-C5 84°; C1-C2-N7-O8 -107° | 2.9 |
| 4 | C1-C2-C3-P4 62°; C2-C3-P4-C5 -95°; C1-C2-N7-O8 -127° | 3.1 |
| 5 | C1-C2-C3-P4 175°; C2-C3-P4-C5 -78°; C1-C2-N7-O8 -108° | 3.3 |